Electron affinities of radicals, calculated (gas phase, 298.15 K, ±0.02 eV)

radical: anion, electron affinity (eV)
- C#CCN(C)C(=O)CC[NH]: C#CCN(C)C(=O)CC[NH-], 1.362
- C#CCN(C)C(=O)[CH]C: C#CCN(C)C(=O)[CH-]C, 1.539
- C#CCCN(C)C([CH2])=O: C#CCCN(C)C([CH2-])=O, 1.733
- C#CCN(C)C(=O)[CH]C=C: C#CCN(C)C(=O)[CH-]C=C, 1.759
- C#CCN(C)C(=O)[CH]CN: C#CCN(C)C(=O)[CH-]CN, 1.895
- C#CCN(C)C(=O)[CH]Br: C#CCN(C)C(=O)[CH-]Br, 2.042
- C#CCCN(C)C(=O)[CH][Si](C)(C)C: C#CCCN(C)C(=O)[CH-][Si](C)(C)C, 2.160
- C#CC[CH]C(=O)N(C)C[N+](=O)[O-]: C#CC[CH-]C(=O)N(C)C[N+](=O)[O-], 2.263
- C#CCN(C)C(=O)[CH]C(=O)OC: C#CCN(C)C(=O)[CH-]C(=O)OC, 2.641
- [C]#CCCN(C)C(C)=O: [C-]#CCCN(C)C(C)=O, 3.188
- [C]#CCCC(=O)N(C)C[N+](=O)[O-]: [C-]#CCCC(=O)N(C)C[N+](=O)[O-], 3.271
- [C]#CCCN(C)C(=O)C[Si](C)(C)C: [C-]#CCCN(C)C(=O)C[Si](C)(C)C, 3.336
- [C]#CCN(C)C(=O)CC: [C-]#CCN(C)C(=O)CC, 3.358
- [C]#CCN(C)C(=O)CC=C: [C-]#CCN(C)C(=O)CC=C, 3.409
- [C]#CCN(C)C(=O)CCN: [C-]#CCN(C)C(=O)CCN, 3.444
- [C]#CCN(C)C(=O)CC(=O)OC: [C-]#CCN(C)C(=O)CC(=O)OC, 3.557
- [C]#CCN(C)C(=O)CBr: [C-]#CCN(C)C(=O)CBr, 3.559